## Calculated conformers (gas phase, atoms numbered as in the SMILES, hydrogens last, ±0.1 kcal/mol)

### NC(=O)[C@@H]1CN1c1ccco1

| conformer | shape | relative energy (kcal/mol) |
| --- | --- | --- |
| 1 | H12-N1-C2-O3 -168°; N1-C2-C4-C5 61°; C5-N6-C7-C8 -35° | 0.00 |
| 2 | H12-N1-C2-O3 -168°; N1-C2-C4-C5 60°; C5-N6-C7-C8 104° | 0.10 |
| 3 | H12-N1-C2-O3 -6°; N1-C2-C4-C5 60°; C5-N6-C7-C8 -149° | 0.39 |

### NC(=O)N1C[C@@H]1C(F)F

| conformer | shape | relative energy (kcal/mol) |
| --- | --- | --- |
| 1 | H10-N1-C2-O3 11°; N1-C2-N4-C5 -149°; C5-C6-C7-F8 94° | 0.00 |
| 2 | H10-N1-C2-O3 -176°; N1-C2-N4-C5 146°; C5-C6-C7-F8 -25° | 1.79 |
| 3 | H10-N1-C2-O3 -7°; N1-C2-N4-C5 158°; C5-C6-C7-F8 -157° | 1.87 |
| 4 | H10-N1-C2-O3 15°; N1-C2-N4-C5 147°; C5-C6-C7-F8 -32° | 3.38 |

### NC(=O)N1C[C@@H]1c1ccc(F)cc1

| conformer | shape | relative energy (kcal/mol) |
| --- | --- | --- |
| 1 | H14-N1-C2-O3 12°; N1-C2-N4-C5 -155°; C5-C6-C7-C8 -47° | 0.00 |
| 2 | H14-N1-C2-O3 -163°; N1-C2-N4-C5 153°; C5-C6-C7-C8 165° | 1.43 |
| 3 | H14-N1-C2-O3 159°; N1-C2-N4-C5 -51°; C5-C6-C7-C8 33° | 4.59 |

### NC(=O)N1C[C@@H]1c1ccc([N+](=O)[O-])cc1

| conformer | shape | relative energy (kcal/mol) |
| --- | --- | --- |
| 1 | H16-N1-C2-O3 163°; N1-C2-N4-C5 -160°; C5-C6-C7-C8 -49°; C9-C10-N11-O12 -1° | 0.00 |
| 2 | H16-N1-C2-O3 -10°; N1-C2-N4-C5 93°; C5-C6-C7-C8 127°; C9-C10-N11-O12 0° | 0.51 |
| 3 | H16-N1-C2-O3 -2°; N1-C2-N4-C5 131°; C5-C6-C7-C8 128°; C9-C10-N11-O12 -1° | 0.60 |

### N[C@@H]1C[N@@]1S

| conformer | shape | relative energy (kcal/mol) |
| --- | --- | --- |
| 1 | H6-N1-C2-C3 152°; C3-N4-S5-H11 36° | 0.00 |
| 2 | H6-N1-C2-C3 151°; C3-N4-S5-H11 180° | 0.44 |
| 3 | H6-N1-C2-C3 152°; C3-N4-S5-H11 -113° | 0.59 |
| 4 | H6-N1-C2-C3 38°; C3-N4-S5-H11 -170° | 2.72 |

### N[C@@H]1CN1c1ccc(Cl)cc1

| conformer | shape | relative energy (kcal/mol) |
| --- | --- | --- |
| 1 | H12-N1-C2-C3 35°; C3-N4-C5-C6 -51° | 0.00 |
| 2 | H12-N1-C2-C3 151°; C3-N4-C5-C6 -141° | 1.04 |
| 3 | H12-N1-C2-C3 -81°; C3-N4-C5-C6 -142° | 2.84 |